## Tautomeric equilibria, calculated (gas phase, 298.15 K, machine-learned potential, ±0.014 eV)

tautomer A,tautomer B,ΔH (A to B) (eV),ΔG (A to B) (eV)
Nc1coc(O)n1,Nc1coc(=O)[nH]1,-0.325,-0.332
Nc1coc(S)n1,Nc1coc(=S)[nH]1,0.002,0.018
Nc1nc(Br)co1,N=c1[nH]c(Br)co1,0.493,0.456